# Isomers of C15H16N4O2 (computed, isolated molecules, 298.15 K, machine-learned potential, ±0.013 eV)

isomer: relative enthalpy (eV)
C=C[C@@H]1CCOC[C@@H]1NC(=O)c1nnc2ccccc2n1: 0.000
C=C[C@@H]1CCOC[C@H]1NC(=O)c1nnc2ccccc2n1: 0.010